A distorted molecule: calculated positions (nm) and forces (kJ/mol/nm, ±9); atoms in the order of the SMILES, hydrogens last

**COC(=O)COCCc1ccccc1**

Energy above the relaxed shape: 872.7 kJ/mol

atom x y z Fx Fy Fz
C1 0.3152 -0.3977 -0.0505 -3249 -5553 -825
O2 0.1630 -0.4000 0.0188 4092 -8839 -4189
C3 0.1365 -0.2919 0.0488 3557 16335 3291
O4 0.2293 -0.1832 0.0473 -4195 -5192 -428
C5 0.0049 -0.2664 0.1143 3697 4270 3384
O6 -0.0197 -0.1210 0.1774 173 -5357 -3266
C7 -0.0584 -0.0507 0.0610 2180 3491 1249
C8 -0.0562 0.0913 0.1389 -2791 1321 -3425
C9 -0.0877 0.1989 0.0186 -4439 -457 4078
C10 -0.2322 0.2401 0.0028 6489 -1982 -524
C11 -0.2559 0.3228 -0.0981 -5223 1862 594
C12 -0.1504 0.3762 -0.1594 -3370 4488 -4944
C13 -0.0236 0.3511 -0.1328 -533 6308 -7118
C14 0.0076 0.2747 -0.0414 2064 -6827 6249
H15 0.3756 -0.3908 0.0380 537 603 -424
H16 0.3074 -0.3362 -0.1396 449 502 767
H17 0.3045 -0.5224 -0.0933 702 3620 1374
H18 -0.0506 -0.2804 0.0348 -4428 -1389 -2587
H19 0.0320 -0.3207 0.1972 -1561 -2081 2094
H20 0.0285 -0.0385 -0.0089 -678 -740 257
H21 -0.1513 -0.0822 0.0015 886 508 1354
H22 0.0416 0.1262 0.1866 -1432 -1314 -409
H23 -0.1527 0.0777 0.2034 2074 938 -486
H24 -0.2955 0.1945 0.0639 -2862 -1588 2215
H25 -0.3662 0.3676 -0.1077 2469 -1057 -264
H26 -0.1809 0.4605 -0.2408 1099 -2036 1723
H27 0.0325 0.4096 -0.2004 1744 243 -3
H28 0.1009 0.2463 -0.0098 2546 -75 260